Conformers of N#Cc1ccc(C(F)(F)F)c(O)c1OCCO (calculated, gas phase, atoms numbered as in the SMILES, hydrogens last, ±0.1 kcal/mol)

conformer  shape                                                                                                                                       relative energy (kcal/mol)
1          C5-C6-C7-F8 121°; C6-C11-O12-H20 -172°; C11-C13-O14-C15 -94°; C13-O14-C15-C16 139°; O14-C15-C16-O17 -65°; hydrogen bond O12-H···O17 1.88 Å  0.00
2          C5-C6-C7-F8 118°; C6-C11-O12-H20 170°; C11-C13-O14-C15 105°; C13-O14-C15-C16 -71°; O14-C15-C16-O17 -56°; hydrogen bond O12-H···O17 1.96 Å   0.32
3          C5-C6-C7-F8 122°; C6-C11-O12-H20 -168°; C11-C13-O14-C15 -104°; C13-O14-C15-C16 74°; O14-C15-C16-O17 50°; hydrogen bond O12-H···O17 1.89 Å   0.72